One bond to hydrogen stretched or pressed, calculated positions (Å) and forces (eV/Å, ±0.009). Atoms in the order of the SMILES, hydrogens last

molecule,bond,relaxed length (Å),length (Å),"force on H, away from its neighbour (eV/Å)",energy above the relaxed shape (eV)
ClC[C@@H]1CC[C@@H](c2ccco2)C1,C3–H15,1.09,1.42,-4.30,0.96
C=C/C=C/C=C\C=C/C(=C)C,C2–H14,1.09,0.95,6.58,0.38

ClC[C@@H]1CC[C@@H](c2ccco2)C1:

{"atoms": ["Cl", "C", "C", "C", "C", "C", "C", "C", "C", "C", "O", "C", "H", "H", "H", "H", "H", "H", "H", "H", "H", "H", "H", "H", "H"],
 "positions": [[-1.5, -2.76, -3.34], [-0.17, -2.39, -2.2], [-0.49, -1.2, -1.33], [-0.63, 0.13, -2.07], [-0.53, 1.14, -0.94], [0.61, 0.6, -0.04], [0.44, 0.94, 1.39], [1.2, 1.62, 2.29], [0.5, 1.58, 3.54], [-0.64, 0.88, 3.3], [-0.69, 0.48, 2.0], [0.64, -0.93, -0.32], [-0.02, -3.29, -1.61], [0.71, -2.21, -2.81], [-1.69, -1.46, -0.62], [0.2, 0.25, -2.77], [-1.56, 0.2, -2.63], [-0.33, 2.16, -1.28], [-1.46, 1.15, -0.37], [1.55, 1.05, -0.36], [2.15, 2.09, 2.08], [0.79, 2.02, 4.48], [-1.47, 0.59, 3.92], [0.51, -1.5, 0.6], [1.6, -1.2, -0.75]],
 "forces": [[0.05, 0.0, -0.01], [-0.39, -0.07, 0.19], [-2.82, -0.6, 1.66], [-0.37, -0.08, 0.25], [-0.01, 0.03, 0.0], [0.0, 0.0, -0.02], [0.0, 0.0, 0.04], [-0.02, -0.01, -0.03], [0.04, 0.04, 0.03], [-0.05, -0.04, 0.0], [0.01, 0.01, 0.0], [-0.28, -0.03, 0.18], [0.01, 0.0, 0.0], [0.02, 0.07, 0.01], [3.64, 0.77, -2.15], [0.06, -0.06, 0.0], [0.04, 0.0, 0.0], [0.01, -0.01, 0.0], [0.02, -0.01, -0.02], [0.0, 0.0, 0.0], [0.01, 0.01, 0.0], [-0.01, -0.01, -0.02], [0.02, 0.01, -0.01], [0.03, 0.02, -0.03], [0.0, -0.02, -0.07]]}

C=C/C=C/C=C\C=C/C(=C)C:

{"atoms": ["C", "C", "C", "C", "C", "C", "C", "C", "C", "C", "C", "H", "H", "H", "H", "H", "H", "H", "H", "H", "H", "H", "H", "H", "H"],
 "positions": [[-1.27, -4.2, 3.67], [-0.58, -3.31, 2.95], [-1.19, -2.38, 2.02], [-0.5, -1.48, 1.3], [-1.14, -0.56, 0.38], [-0.53, 0.37, -0.39], [0.89, 0.61, -0.43], [1.6, 1.5, -1.16], [1.19, 2.5, -2.14], [2.14, 3.26, -2.71], [-0.25, 2.7, -2.52], [-2.35, -4.26, 3.59], [-0.78, -4.88, 4.35], [0.37, -3.27, 3.03], [-2.27, -2.42, 1.92], [0.58, -1.45, 1.41], [-2.22, -0.64, 0.32], [-1.17, 0.97, -1.02], [1.49, -0.01, 0.22], [2.68, 1.49, -1.01], [1.89, 4.02, -3.44], [3.18, 3.14, -2.46], [-0.85, 2.99, -1.66], [-0.68, 1.79, -2.94], [-0.34, 3.49, -3.27]],
 "forces": [[-0.16, 0.0, -0.03], [-6.27, -0.26, -0.57], [-0.15, -0.02, -0.02], [-0.03, -0.02, 0.02], [-0.01, -0.02, 0.01], [-0.01, 0.0, -0.01], [0.04, 0.02, -0.02], [-0.01, -0.02, 0.01], [0.0, -0.01, 0.01], [-0.01, 0.03, -0.01], [-0.02, -0.02, 0.0], [0.01, -0.02, 0.02], [0.02, 0.01, -0.01], [6.55, 0.28, 0.6], [0.0, 0.02, -0.01], [0.03, 0.01, 0.0], [0.01, 0.0, 0.0], [0.0, 0.01, 0.0], [-0.01, 0.0, -0.01], [0.0, 0.0, 0.0], [0.0, -0.01, 0.0], [0.01, -0.01, 0.0], [0.0, 0.0, 0.01], [0.01, 0.02, 0.01], [0.0, 0.01, -0.01]]}